## Bond lengths and angles (computed, gas phase, atoms numbered as in the SMILES, hydrogens last)

### COC(=O)CNC(=O)OCC1CC1

bond	length (Å)
C1-O2	1.434
O2-C3	1.334
C3=O4	1.205
C3-C5	1.506
C5-N6	1.433
N6-C7	1.350
C7=O8	1.212
C7-O9	1.348
O9-C10	1.438
C10-C11	1.494
C11-C12	1.503
C12-C13	1.503
C13-C11	1.502

angle	value (degrees)
C1-O2-C3	114.5
O2-C3-O4	124.4
O2-C3-C5	111.0
O4-C3-C5	124.7
C3-C5-N6	108.8
C5-N6-C7	120.6
N6-C7-O8	124.2
N6-C7-O9	110.3
O8-C7-O9	125.5
C7-O9-C10	115.8
O9-C10-C11	111.3
C10-C11-C12	117.7
C10-C11-C13	119.1
C12-C11-C13	60.0

### COC(=O)CNC(=O)OCF

bond	length (Å)
C1-O2	1.435
O2-C3	1.332
C3=O4	1.205
C3-C5	1.507
C5-N6	1.435
N6-C7	1.343
C7=O8	1.206
C7-O9	1.370
O9-C10	1.393
C10-F11	1.368

angle	value (degrees)
C1-O2-C3	114.6
O2-C3-O4	124.6
O2-C3-C5	110.8
O4-C3-C5	124.5
C3-C5-N6	108.7
C5-N6-C7	120.3
N6-C7-O8	125.6
N6-C7-O9	109.8
O8-C7-O9	124.5
C7-O9-C10	114.8
O9-C10-F11	109.4